Conformers of O=C1O[C@@H]([N+](=O)[O-])C[C@@H]1Cc1ccccc1 (computed, gas phase, atoms numbered as in the SMILES, hydrogens last, from a machine-learned potential, ±0.1 kcal/mol)

conformer: shape | energy above the lowest (kcal/mol)
1: O3-C4-N5-O6 35°; C8-C9-C10-C11 -49°; C9-C10-C11-C12 98° | 0.00
2: O3-C4-N5-O6 33°; C8-C9-C10-C11 64°; C9-C10-C11-C12 73° | 0.65
3: O3-C4-N5-O6 -143°; C8-C9-C10-C11 -51°; C9-C10-C11-C12 97° | 1.98
4: O3-C4-N5-O6 32°; C8-C9-C10-C11 165°; C9-C10-C11-C12 98° | 2.69
5: O3-C4-N5-O6 30°; C8-C9-C10-C11 149°; C9-C10-C11-C12 69° | 3.02